**Computed reaction enthalpies from bond strengths (isolated molecules, 298.15 K, bond dissociation enthalpies in kcal/mol, ±0.5 kcal/mol)**

O=CCOCC(=O)O + Cl (hydrogen chloride) -> O=CCCl + O=C(O)CO; broken C-O in O=CCOCC(=O)O 77.5, Cl-H in Cl (hydrogen chloride) 103.0; formed C-Cl in O=CCCl 74.6, O-H in O=C(O)CO 109.1; ΔH 180.5 - 183.7 = -3.2 kcal/mol

OCCC#CCF + OO (hydrogen peroxide) -> OC#CCF + OCCO (ethylene glycol); broken C-C in OCCC#CCF 126.9, O-O in OO (hydrogen peroxide) 50.1; formed C-O in OC#CCF 123.0, C-O in OCCO (ethylene glycol) 95.7; ΔH 177.0 - 218.7 = -41.7 kcal/mol

O=CC(O)C(O)C1CO1 + Br (hydrogen bromide) -> BrC1CO1 (bromooxirane) + O=CC(O)CO; broken C-C in O=CC(O)C(O)C1CO1 92.9, Br-H in Br (hydrogen bromide) 87.2; formed C-Br in BrC1CO1 (bromooxirane) 74.2, C-H in O=CC(O)CO 94.9; ΔH 180.1 - 169.1 = 11.0 kcal/mol

CP(C)C=CCS + Cl (hydrogen chloride) -> CP(C)C=CCCl + S (hydrogen sulfide); broken C-S in CP(C)C=CCS 60.2, Cl-H in Cl (hydrogen chloride) 103.0; formed C-Cl in CP(C)C=CCCl 69.0, S-H in S (hydrogen sulfide) 90.9; ΔH 163.2 - 159.9 = 3.3 kcal/mol